## Cube of single atoms of C, H and S, C6H6S7, computed

Start (Å):
S 0.03 -0.12 0.07
H 1.30 -0.01 0.02
C 2.72 0.06 -0.03
S 2.76 1.11 -0.03
H 2.85 2.55 -0.01
C 1.78 2.77 0.04
S 0.44 2.86 0.03
H 0.06 1.92 0.02
C -0.01 0.01 2.06
S 2.01 0.04 2.71
H 2.83 0.39 2.82
C 2.77 1.75 2.99
S 2.48 2.86 2.81
H 1.14 2.79 2.92
C 0.06 2.78 2.80
S -0.05 1.41 2.80
H 2.91 0.00 1.48
C 2.80 2.80 1.43
S 0.07 2.81 1.37

Relaxed: C5H4S6 and CH2S
Energy released: 94.2 eV, ±2%

## Cube of single atoms of O, O19

Start (Å):
O 0.10 -0.11 -0.09
O 1.24 -0.06 -0.04
O 2.73 0.06 -0.00
O 2.88 1.24 0.00
O 2.85 2.56 0.02
O 1.80 2.85 0.12
O 0.42 2.79 0.13
O -0.01 1.95 -0.02
O 0.05 -0.06 2.13
O 1.96 -0.03 2.80
O 2.83 0.45 2.75
O 2.83 1.78 2.82
O 2.41 2.74 2.92
O 1.28 2.88 2.85
O 0.11 2.83 2.85
O 0.02 1.40 2.81
O 2.91 0.00 1.46
O 2.88 2.86 1.44
O -0.10 2.87 1.47

Relaxed: 3 O3 and 5 O2
Energy released: 1625 kcal/mol, ±2%

Heated to 2200 K, 1.5 ps at each temperature: O3, 7 O2 (oxygen) and 2 O

## Fish of single atoms of Mg, Mg15

Start (Å):
Mg (6.09, 0.03, 0.09); Mg (4.10, 0.85, -0.00); Mg (2.38, 1.95, -0.00); Mg (0.42, 2.87, 0.03); Mg (-1.29, 1.86, 0.01); Mg (-2.92, 0.56, 0.02); Mg (-4.54, -0.91, 0.03); Mg (-6.17, -2.06, -0.06); Mg (-6.13, -0.02, 0.00); Mg (-6.06, 1.99, -0.01); Mg (-4.53, 1.00, -0.02); Mg (-1.32, -1.89, 0.06); Mg (0.32, -2.94, -0.04); Mg (2.18, -1.90, 0.08); Mg (4.16, -1.03, -0.11)

Relaxed: Mg15
Energy released: 48.2 eV, ±2%

Heated to 2200 K, 1.5 ps at each temperature: Mg4 and 11 Mg

## Pair of linked rings of single atoms of Ca and F, Ca12F12

Start (Å):
F 4.45 0.14 0.05
Ca 3.85 2.13 -0.05
F 2.14 3.71 -0.07
Ca 0.03 4.28 0.14
F -2.19 3.94 0.09
Ca -3.81 2.15 0.01
F -4.27 0.12 0.03
Ca -3.83 -2.29 0.01
F -2.23 -3.87 -0.00
Ca -0.03 -4.36 -0.01
F 2.19 -3.72 -0.04
Ca 3.84 -2.13 0.00
F 9.10 0.04 0.22
Ca 8.17 0.02 2.25
F 6.68 -0.04 3.68
Ca 4.64 0.04 4.37
F 2.28 -0.01 3.97
Ca 0.74 -0.07 2.18
F 0.25 -0.02 0.06
Ca 0.73 -0.03 -2.14
F 2.35 -0.04 -3.91
Ca 4.68 0.09 -4.25
F 6.70 0.01 -3.72
Ca 8.23 0.02 -2.19

Relaxed: Ca12F12
Energy released: 9.2 eV, ±2%

Relaxed positions (Å):
F (6.13, 1.31, 0.21); Ca (3.90, 1.68, 0.12); F (2.88, 3.59, 0.17); Ca (0.76, 3.44, 0.17); F (-1.37, 3.77, -0.05); Ca (-2.17, 1.77, -0.19); F (-3.64, 0.29, 0.36); Ca (-2.38, -1.46, 0.28); F (-1.60, -3.43, -0.15); Ca (0.51, -3.39, 0.31); F (2.57, -3.92, 0.40); Ca (3.83, -2.21, -0.03); F (8.20, -0.41, -0.21); Ca (6.92, -0.35, 1.53); F (6.12, 0.03, 3.50); Ca (4.00, -0.33, 3.43); F (1.94, -0.46, 3.94); Ca (0.68, 0.01, 2.24); F (-1.54, -0.10, -1.33); Ca (0.70, -0.04, -1.65); F (1.71, -0.02, -3.56); Ca (3.84, 0.03, -3.42); F (5.99, 0.11, -3.70); Ca (6.74, 0.21, -1.69)

## Spider of single atoms of C and H, C19H20

Start (Å):
H (1.20, -0.02, 0.10); C (0.73, 0.87, 0.10); H (-0.22, 0.98, -0.00); C (-0.92, 0.44, -0.05); H (-0.97, -0.41, 0.10); C (-0.30, -1.00, 0.03); H (0.65, -0.86, -0.07); C (2.06, 0.85, 0.48); H (2.92, 1.23, 0.87); C (3.49, 1.43, 0.11); H (4.18, 1.81, -0.69); C (0.77, 2.06, 0.62); H (1.04, 2.86, 0.87); C (1.39, 3.55, 0.08); H (1.69, 4.27, -0.75); C (-0.81, 1.92, 0.45); H (-1.22, 2.90, 0.86); C (-1.39, 3.44, 0.07); H (-1.78, 4.22, -0.72); C (-1.97, 0.78, 0.52); H (-2.81, 1.13, 1.02); C (-3.56, 1.43, 0.07); H (-4.17, 1.74, -0.67); C (-1.96, -0.77, 0.63); H (-2.82, -1.11, 0.86); C (-3.45, -1.49, 0.05); H (-4.17, -1.77, -0.86); C (-0.81, -2.01, 0.46); H (-1.19, -2.99, 0.90); C (-1.43, -3.64, 0.10); H (-1.75, -4.23, -0.80); C (0.88, -2.08, 0.54); H (1.25, -2.91, 0.92); C (1.43, -3.56, 0.10); H (1.77, -4.27, -0.79); C (2.02, -0.85, 0.43); H (2.81, -1.12, 0.83); C (3.60, -1.50, 0.07); H (4.26, -1.63, -0.88)

Relaxed: C14H14, C3H4 and C2H2
Energy released: 10299 kJ/mol, ±2%

## Table of single atoms of O and P, P18O4

Start (Å):
P -3.80 -2.50 -0.01
P -1.99 -2.52 0.09
P -0.24 -2.50 0.01
P 1.61 -2.44 0.01
P 3.34 -2.48 -0.01
P 3.79 -1.06 -0.08
P 3.82 0.68 0.03
P 3.74 2.57 0.07
P 1.98 2.46 -0.06
P 0.21 2.46 -0.06
P -1.75 2.43 -0.04
P -3.35 2.56 0.03
P -3.80 1.09 -0.05
P -3.74 -0.64 0.05
O -3.87 -2.55 -1.92
O -3.69 -2.48 -3.69
P -3.76 2.49 -1.91
P -3.59 2.54 -3.72
O 3.83 -2.46 -1.85
O 3.86 -2.55 -3.75
P 3.76 2.42 -1.86
P 3.72 2.39 -3.81

Relaxed: P16, 2 O2 and P2
Energy released: 1356 kcal/mol, ±2%

Relaxed positions (Å):
P (-4.30, -2.19, -0.82); P (-2.48, -1.08, -0.20); P (0.65, 0.78, -0.21); P (2.75, 0.38, 0.11); P (3.42, -1.37, -0.78); P (5.47, -1.12, -0.50); P (5.86, 0.72, 0.47); P (4.10, 1.78, 0.84); P (0.69, 2.83, -0.14); P (-1.47, 3.12, -0.23); P (-2.09, 1.64, 1.05); P (-4.23, 2.17, 0.97); P (-5.41, 0.32, 1.31); P (-4.09, -1.44, 1.25); O (-4.97, -2.71, -4.30); O (-3.90, -2.50, -4.81); P (-5.27, 1.13, -0.70); P (-3.82, -0.20, -1.70); O (5.97, -2.62, -4.21); O (5.22, -3.24, -3.50); P (3.68, 2.57, -2.85); P (4.30, 0.95, -3.63)

Heated to 2200 K, 1.5 ps at each temperature: P7, P5, P4, 2 O2 and P2